Bonds broken and formed (computed, isolated molecules, 298.15 K, bond dissociation enthalpies in kcal/mol, ±0.5 kcal/mol):

CCc1c[nH]c(C=O)n1 + hydrogen sulfide (S) → O=Cc1nc(S)c[nH]1 + ethane (CC); broken C-C in CCc1c[nH]c(C=O)n1 108.9, S-H in hydrogen sulfide (S) 90.9; formed C-S in O=Cc1nc(S)c[nH]1 91.9, C-H in ethane (CC) 101.0; ΔH 199.8 - 192.9 = 6.9 kcal/mol

CCc1c[nH]c(CC)n1 + chlorine (ClCl) → chloroethane (CCCl) + CCc1nc(Cl)c[nH]1; broken C-C in CCc1c[nH]c(CC)n1 108.4, Cl-Cl in chlorine (ClCl) 57.8; formed C-Cl in chloroethane (CCCl) 84.7, C-Cl in CCc1nc(Cl)c[nH]1 100.1; ΔH 166.2 - 184.8 = -18.6 kcal/mol